Calculated reaction thermochemistry (gas phase, 298.15 K, machine-learned potential, ±0.03 eV):

reaction	type	reaction enthalpy (eV)	Gibbs energy of reaction (eV)	log10 K
C#Cc1[nH]c([N+](=O)[O-])cc1S + water (O) = C#Cc1[nH]ccc1S + nitric acid (O[N+](=O)[O-])	reverse of the nitration of the aromatic ring with nitric acid	1.263	1.202	-20.3
C=Cc1c[nH]c(N)c1 = C#Cc1c[nH]c(N)c1 + hydrogen ([H][H])	reverse of the hydrogenation of the C#C bond to C=C	1.767	1.376	-23.3
C#Cc1snc(NN)c1Cl + hydrogen chloride (Cl) = C#Cc1cc(NN)ns1 + chlorine (ClCl)	reverse of the chlorination of the aromatic ring	1.189	1.172	-19.8
C#Cc1cc(OC)c([N+](=O)[O-])o1 + water (O) = C#Cc1cc(OC)co1 + nitric acid (O[N+](=O)[O-])	reverse of the nitration of the aromatic ring with nitric acid	0.996	0.948	-16.0
C#Cc1c(Cl)ccn1C + hydrogen chloride (Cl) = C#Cc1cccn1C + chlorine (ClCl)	reverse of the chlorination of the aromatic ring	1.180	1.164	-19.7
C#Cc1cnnc(Cl)c1 + hydrogen chloride (Cl) = C#Cc1ccnnc1 + chlorine (ClCl)	reverse of the chlorination of the aromatic ring	1.246	1.227	-20.7
C#Cc1cc([N+](=O)[O-])nnn1 + water (O) = C#Cc1ccnnn1 + nitric acid (O[N+](=O)[O-])	reverse of the nitration of the aromatic ring with nitric acid	0.990	0.936	-15.8